# Computed enthalpies of homolysis (isolated molecules, 298.15 K, some bonds left out, from a machine-learned potential, ±2 kJ/mol)

## C=CCC=CC(=O)CC=C

bond: radicals formed | enthalpy of homolysis (kJ/mol)
- C-C: [CH]=C + [CH2]C=CC(=O)CC=C | 346.4
- C-C: [CH2]C=C + [CH]=CC(=O)CC=C | 361.2
- C-C: [CH]=CCC=C + C=CC[C]=O | 403.7
- C-C: C=CCC=C[C]=O + [CH2]C=C | 284.4
- C-C: [CH2]C(=O)C=CCC=C + [CH]=C | 395.8
- C-H: [CH]=CCC=CC(=O)CC=C + [H] | 465.5
- C-H: C=[C]CC=CC(=O)CC=C + [H] | 453.1
- C-H: C=C[CH]C=CC(=O)CC=C + [H] | 308.9
- C-H: C=CC[C]=CC(=O)CC=C + [H] | 452.6
- C-H: C=CCC=[C]C(=O)CC=C + [H] | 457.9
- C-H: C=C[CH]C(=O)C=CCC=C + [H] | 336.4
- C-H: C=[C]CC(=O)C=CCC=C + [H] | 451.5
- C-H: [CH]=CCC(=O)C=CCC=C + [H] | 464.6

## CN=C(Cc1ccc(OC)cc1)N(C)C

- C-N: [CH3] + COc1ccc(CC(=[N])N(C)C)cc1 | 315.9
- C-C: CN=[C]N(C)C + [CH2]c1ccc(OC)cc1 | 312.7
- C-C: [CH2]C(=NC)N(C)C + COc1cc[c]cc1 | 407.1
- C-O: CN=C(Cc1cc[c]cc1)N(C)C + C[O] | 426.1
- C-O: CN=C(Cc1ccc([O])cc1)N(C)C + [CH3] | 268.4
- C-N: CN=[C]Cc1ccc(OC)cc1 + C[N]C | 359.2
- C-N: C[N]C(Cc1ccc(OC)cc1)=NC + [CH3] | 319.0
- C-H: [CH2]N=C(Cc1ccc(OC)cc1)N(C)C + [H] | 363.0
- C-H: CN=C([CH]c1ccc(OC)cc1)N(C)C + [H] | 354.4
- C-H: CN=C(Cc1[c]cc(OC)cc1)N(C)C + [H] | 470.2
- C-H: CN=C(Cc1c[c]c(OC)cc1)N(C)C + [H] | 471.0
- C-H: [CH2]Oc1ccc(CC(=NC)N(C)C)cc1 + [H] | 408.3
- C-H: [CH2]N(C)C(Cc1ccc(OC)cc1)=NC + [H] | 378.7

## C=CC1CCC(c2ccccc2)CC1C=C

- C-C: [CH]=C + C=CC1[CH]CCC(c2ccccc2)C1 | 418.1
- C-C: C=CC1C[CH]CCC1C=C + [c]1ccccc1 | 426.7
- C-C: C=CC1[CH]CC(c2ccccc2)CC1 + [CH]=C | 417.6
- C-H: [CH]=CC1CCC(c2ccccc2)CC1C=C + [H] | 463.7
- C-H: C=[C]C1CCC(c2ccccc2)CC1C=C + [H] | 451.6
- C-H: C=C[C]1CCC(c2ccccc2)CC1C=C + [H] | 354.4
- C-H: C=CC1[CH]CC(c2ccccc2)CC1C=C + [H] | 415.4
- C-H: C=CC1C[CH]C(c2ccccc2)CC1C=C + [H] | 413.9
- C-H: C=CC1CC[C](c2ccccc2)CC1C=C + [H] | 371.5
- C-H: C=CC1CCC(c2[c]cccc2)CC1C=C + [H] | 467.8
- C-H: C=CC1CCC(c2c[c]ccc2)CC1C=C + [H] | 470.1
- C-H: C=CC1CCC(c2cc[c]cc2)CC1C=C + [H] | 472.2
- C-H: C=CC1[CH]C(c2ccccc2)CCC1C=C + [H] | 415.2
- C-H: C=C[C]1CC(c2ccccc2)CCC1C=C + [H] | 353.2
- C-H: C=[C]C1CC(c2ccccc2)CCC1C=C + [H] | 451.1
- C-H: [CH]=CC1CC(c2ccccc2)CCC1C=C + [H] | 463.9

## COC(=O)OCS(C)=O

- C-O: [CH3] + CS(=O)COC([O])=O | 375.1
- C-O: C[O] + CS(=O)CO[C]=O | 430.6
- C-O: COC([O])=O + [CH2]S(C)=O | 357.6
- C-S: [CH2]OC(=O)OC + C[S]=O | 209.6
- C-S: COC(=O)OC[S]=O + [CH3] | 229.1
- C-H: [CH2]OC(=O)OCS(C)=O + [H] | 420.2
- C-H: COC(=O)O[CH]S(C)=O + [H] | 413.5
- C-H: [CH2]S(=O)COC(=O)OC + [H] | 424.5

## NCc1nccc(N)n1

- C-N: [NH2] + [CH2]c1nccc(N)n1 | 321.7
- C-C: [CH2]N + Nc1ccn[c]n1 | 395.5
- C-N: NCc1n[c]ccn1 + [NH2] | 448.7
- N-H: [NH]Cc1nccc(N)n1 + [H] | 417.2
- C-H: N[CH]c1nccc(N)n1 + [H] | 322.9
- C-H: NCc1n[c]cc(N)n1 + [H] | 447.9
- C-H: NCc1nc[c]c(N)n1 + [H] | 478.8
- N-H: [NH]c1ccnc(CN)n1 + [H] | 419.0

## O=CCC(=O)Nc1cccc(F)c1

- C-C: [CH]=O + [CH2]C(=O)Nc1cccc(F)c1 | 335.8
- C-C: [CH2]C=O + O=[C]Nc1cccc(F)c1 | 340.5
- C-N: O=[C]CC=O + [NH]c1cccc(F)c1 | 363.7
- C-N: [NH]C(=O)CC=O + Fc1c[c]ccc1 | 472.2
- C-F: O=CCC(=O)Nc1c[c]ccc1 + [F] | 529.5
- C-H: O=[C]CC(=O)Nc1cccc(F)c1 + [H] | 379.4
- C-H: O=C[CH]C(=O)Nc1cccc(F)c1 + [H] | 376.4
- N-H: O=CCC(=O)[N]c1cccc(F)c1 + [H] | 417.7
- C-H: O=CCC(=O)Nc1[c]ccc(F)c1 + [H] | 478.8
- C-H: O=CCC(=O)Nc1c[c]cc(F)c1 + [H] | 473.6
- C-H: O=CCC(=O)Nc1cc[c]c(F)c1 + [H] | 484.8
- C-H: O=CCC(=O)Nc1[c]c(F)ccc1 + [H] | 483.6

## CCc1cccc(CN)c1

- C-C: [CH3] + [CH2]c1cccc(CN)c1 | 323.9
- C-C: [CH2]C + NCc1c[c]ccc1 | 426.8
- C-C: CCc1c[c]ccc1 + [CH2]N | 397.2
- C-N: [CH2]c1cccc(CC)c1 + [NH2] | 305.7
- C-H: [CH2]Cc1cccc(CN)c1 + [H] | 425.7
- C-H: C[CH]c1cccc(CN)c1 + [H] | 365.6
- C-H: CCc1[c]ccc(CN)c1 + [H] | 471.8
- C-H: CCc1c[c]cc(CN)c1 + [H] | 469.9
- C-H: CCc1cc[c]c(CN)c1 + [H] | 471.6
- C-H: CCc1cccc([CH]N)c1 + [H] | 335.8
- N-H: CCc1cccc(C[NH])c1 + [H] | 419.9
- C-H: CCc1[c]c(CN)ccc1 + [H] | 469.8

## C=COC(C)C=C

- C-O: [CH]=C + C=CC(C)[O] | 423.5
- C-O: C=C[O] + C=C[CH]C | 214.2
- C-C: C=C[CH]OC=C + [CH3] | 310.1
- C-C: C=CO[CH]C + [CH]=C | 406.9
- C-H: [CH]=COC(C)C=C + [H] | 470.5
- C-H: C=[C]OC(C)C=C + [H] | 455.0
- C-H: C=CO[C](C)C=C + [H] | 347.4
- C-H: [CH2]C(C=C)OC=C + [H] | 431.3
- C-H: C=[C]C(C)OC=C + [H] | 455.1
- C-H: [CH]=CC(C)OC=C + [H] | 464.4